## Computed effects of one substituent (isolated molecules, 298.15 K, from a machine-learned potential, ±0.5 kcal/mol)

### Bond dissociation enthalpy

{"substituent": "cyano", "molecule": "N#CCOC(=O)C(N)Cl", "product": "[CH2]C#N + NC(Cl)C([O])=O", "bond_dissociation_enthalpy_kcal_per_mol": 78.8}
{"substituent": "ethynyl", "molecule": "C#CCOC(=O)C(N)Cl", "product": "C#C[CH2] + NC(Cl)C([O])=O", "bond_dissociation_enthalpy_kcal_per_mol": 77.6}
{"substituent": "cyclopropyl", "molecule": "NC(Cl)C(=O)OCC1CC1", "product": "NC(Cl)C([O])=O + [CH2]C1CC1", "bond_dissociation_enthalpy_kcal_per_mol": 90.8}
{"substituent": "chloro", "molecule": "NC(Cl)C(=O)OCCl", "product": "NC(Cl)C([O])=O + [CH2]Cl", "bond_dissociation_enthalpy_kcal_per_mol": 87.3}
{"substituent": "aminomethyl", "molecule": "NCCOC(=O)C(N)Cl", "product": "[CH2]CN + NC(Cl)C([O])=O", "bond_dissociation_enthalpy_kcal_per_mol": 94.1}
{"substituent": "mercapto", "molecule": "NC(Cl)C(=O)OCS", "product": "NC(Cl)C([O])=O + [CH2]S", "bond_dissociation_enthalpy_kcal_per_mol": 86.1}
{"substituent": "trifluoromethyl", "molecule": "NC(Cl)C(=O)OCC(F)(F)F", "product": "NC(Cl)C([O])=O + [CH2]C(F)(F)F", "bond_dissociation_enthalpy_kcal_per_mol": 90.3}
{"substituent": "acetyl", "molecule": "CC(=O)COC(=O)C(N)Cl", "product": "[CH2]C(C)=O + NC(Cl)C([O])=O", "bond_dissociation_enthalpy_kcal_per_mol": 85.3}
{"substituent": "nitro", "molecule": "NC(Cl)C(=O)OC[N+](=O)[O-]", "product": "NC(Cl)C([O])=O + [CH2][N+](=O)[O-]", "bond_dissociation_enthalpy_kcal_per_mol": 89.4}
{"substituent": "hydroxy", "molecule": "NC(Cl)C(=O)OCO", "product": "NC(Cl)C([O])=O + [CH2]O", "bond_dissociation_enthalpy_kcal_per_mol": 96.0}
{"substituent": "methoxy", "molecule": "COCOC(=O)C(N)Cl", "product": "[CH2]OC + NC(Cl)C([O])=O", "bond_dissociation_enthalpy_kcal_per_mol": 92.9}
{"substituent": "dimethylamino", "molecule": "CN(C)COC(=O)C(N)Cl", "product": "[CH2]N(C)C + NC(Cl)C([O])=O", "bond_dissociation_enthalpy_kcal_per_mol": 89.2}
{"substituent": "acetamido", "molecule": "CC(=O)NCOC(=O)C(N)Cl", "product": "[CH2]NC(C)=O + NC(Cl)C([O])=O", "bond_dissociation_enthalpy_kcal_per_mol": 90.0}
{"substituent": "H", "molecule": "COC(=O)C(N)Cl", "product": "[CH3] + NC(Cl)C([O])=O", "bond_dissociation_enthalpy_kcal_per_mol": 91.0}
{"substituent": "phenyl", "molecule": "NC(Cl)C(=O)OCc1ccccc1", "product": "NC(Cl)C([O])=O + [CH2]c1ccccc1", "bond_dissociation_enthalpy_kcal_per_mol": 80.1}
{"substituent": "isopropyl", "molecule": "CC(C)COC(=O)C(N)Cl", "product": "[CH2]C(C)C + NC(Cl)C([O])=O", "bond_dissociation_enthalpy_kcal_per_mol": 93.9}
{"substituent": "acetoxy", "molecule": "CC(=O)OCOC(=O)C(N)Cl", "product": "[CH2]OC(C)=O + NC(Cl)C([O])=O", "bond_dissociation_enthalpy_kcal_per_mol": 92.8}
{"substituent": "methylsulfonyl", "molecule": "CS(=O)(=O)COC(=O)C(N)Cl", "product": "[CH2]S(C)(=O)=O + NC(Cl)C([O])=O", "bond_dissociation_enthalpy_kcal_per_mol": 90.6}
{"substituent": "amino", "molecule": "NCOC(=O)C(N)Cl", "product": "[CH2]N + NC(Cl)C([O])=O", "bond_dissociation_enthalpy_kcal_per_mol": 90.9}
{"substituent": "bromo", "molecule": "NC(Cl)C(=O)OCBr", "product": "NC(Cl)C([O])=O + [CH2]Br", "bond_dissociation_enthalpy_kcal_per_mol": 89.2}
{"substituent": "ethyl", "molecule": "CCCOC(=O)C(N)Cl", "product": "[CH2]CC + NC(Cl)C([O])=O", "bond_dissociation_enthalpy_kcal_per_mol": 93.6}
{"substituent": "methylthio", "molecule": "CSCOC(=O)C(N)Cl", "product": "[CH2]SC + NC(Cl)C([O])=O", "bond_dissociation_enthalpy_kcal_per_mol": 84.0}
{"substituent": "tert-butyl", "molecule": "CC(C)(C)COC(=O)C(N)Cl", "product": "[CH2]C(C)(C)C + NC(Cl)C([O])=O", "bond_dissociation_enthalpy_kcal_per_mol": 94.7}
{"substituent": "benzyl", "molecule": "NC(Cl)C(=O)OCCc1ccccc1", "product": "NC(Cl)C([O])=O + [CH2]Cc1ccccc1", "bond_dissociation_enthalpy_kcal_per_mol": 94.2}
{"substituent": "formyl", "molecule": "NC(Cl)C(=O)OCC=O", "product": "NC(Cl)C([O])=O + [CH2]C=O", "bond_dissociation_enthalpy_kcal_per_mol": 82.7}
{"substituent": "carboxy", "molecule": "NC(Cl)C(=O)OCC(=O)O", "product": "NC(Cl)C([O])=O + [CH2]C(=O)O", "bond_dissociation_enthalpy_kcal_per_mol": 85.5}
{"substituent": "hydroxymethyl", "molecule": "NC(Cl)C(=O)OCCO", "product": "NC(Cl)C([O])=O + [CH2]CO", "bond_dissociation_enthalpy_kcal_per_mol": 93.5}
{"substituent": "carbamoyl", "molecule": "NC(=O)COC(=O)C(N)Cl", "product": "[CH2]C(N)=O + NC(Cl)C([O])=O", "bond_dissociation_enthalpy_kcal_per_mol": 89.3}
{"substituent": "vinyl", "molecule": "C=CCOC(=O)C(N)Cl", "product": "[CH2]C=C + NC(Cl)C([O])=O", "bond_dissociation_enthalpy_kcal_per_mol": 77.4}
{"substituent": "methyl", "molecule": "CCOC(=O)C(N)Cl", "product": "[CH2]C + NC(Cl)C([O])=O", "bond_dissociation_enthalpy_kcal_per_mol": 93.2}
{"substituent": "fluoro", "molecule": "NC(Cl)C(=O)OCF", "product": "NC(Cl)C([O])=O + [CH2]F", "bond_dissociation_enthalpy_kcal_per_mol": 96.4}
{"substituent": "methoxycarbonyl", "molecule": "COC(=O)COC(=O)C(N)Cl", "product": "[CH2]C(=O)OC + NC(Cl)C([O])=O", "bond_dissociation_enthalpy_kcal_per_mol": 86.0}

{"substituent": "methyl", "molecule": "CCNC(=O)C(N)N(C)C", "product": "CC[N]C(=O)C(N)N(C)C + [H]", "bond_dissociation_enthalpy_kcal_per_mol": 110.0}
{"substituent": "isopropyl", "molecule": "CC(C)CNC(=O)C(N)N(C)C", "product": "CC(C)C[N]C(=O)C(N)N(C)C + [H]", "bond_dissociation_enthalpy_kcal_per_mol": 109.9}
{"substituent": "fluoro", "molecule": "CN(C)C(N)C(=O)NCF", "product": "CN(C)C(N)C(=O)[N]CF + [H]", "bond_dissociation_enthalpy_kcal_per_mol": 113.2}
{"substituent": "hydroxymethyl", "molecule": "CN(C)C(N)C(=O)NCCO", "product": "CN(C)C(N)C(=O)[N]CCO + [H]", "bond_dissociation_enthalpy_kcal_per_mol": 109.1}
{"substituent": "nitro", "molecule": "CN(C)C(N)C(=O)NC[N+](=O)[O-]", "product": "CN(C)C(N)C(=O)[N]C[N+](=O)[O-] + [H]", "bond_dissociation_enthalpy_kcal_per_mol": 114.6}
{"substituent": "acetyl", "molecule": "CC(=O)CNC(=O)C(N)N(C)C", "product": "CC(=O)C[N]C(=O)C(N)N(C)C + [H]", "bond_dissociation_enthalpy_kcal_per_mol": 112.0}
{"substituent": "methoxy", "molecule": "COCNC(=O)C(N)N(C)C", "product": "COC[N]C(=O)C(N)N(C)C + [H]", "bond_dissociation_enthalpy_kcal_per_mol": 113.1}
{"substituent": "chloro", "molecule": "CN(C)C(N)C(=O)NCCl", "product": "CN(C)C(N)C(=O)[N]CCl + [H]", "bond_dissociation_enthalpy_kcal_per_mol": 113.1}
{"substituent": "acetoxy", "molecule": "CC(=O)OCNC(=O)C(N)N(C)C", "product": "CC(=O)OC[N]C(=O)C(N)N(C)C + [H]", "bond_dissociation_enthalpy_kcal_per_mol": 113.1}
{"substituent": "tert-butyl", "molecule": "CN(C)C(N)C(=O)NCC(C)(C)C", "product": "CN(C)C(N)C(=O)[N]CC(C)(C)C + [H]", "bond_dissociation_enthalpy_kcal_per_mol": 111.0}
{"substituent": "carbamoyl", "molecule": "CN(C)C(N)C(=O)NCC(N)=O", "product": "CN(C)C(N)C(=O)[N]CC(N)=O + [H]", "bond_dissociation_enthalpy_kcal_per_mol": 111.9}
{"substituent": "amino", "molecule": "CN(C)C(N)C(=O)NCN", "product": "CN(C)C(N)C(=O)[N]CN + [H]", "bond_dissociation_enthalpy_kcal_per_mol": 112.8}
{"substituent": "trifluoromethyl", "molecule": "CN(C)C(N)C(=O)NCC(F)(F)F", "product": "CN(C)C(N)C(=O)[N]CC(F)(F)F + [H]", "bond_dissociation_enthalpy_kcal_per_mol": 111.8}
{"substituent": "formyl", "molecule": "CN(C)C(N)C(=O)NCC=O", "product": "CN(C)C(N)C(=O)[N]CC=O + [H]", "bond_dissociation_enthalpy_kcal_per_mol": 113.1}
{"substituent": "benzyl", "molecule": "CN(C)C(N)C(=O)NCCc1ccccc1", "product": "CN(C)C(N)C(=O)[N]CCc1ccccc1 + [H]", "bond_dissociation_enthalpy_kcal_per_mol": 110.1}
{"substituent": "ethynyl", "molecule": "C#CCNC(=O)C(N)N(C)C", "product": "C#CC[N]C(=O)C(N)N(C)C + [H]", "bond_dissociation_enthalpy_kcal_per_mol": 111.8}
{"substituent": "methylsulfonyl", "molecule": "CN(C)C(N)C(=O)NCS(C)(=O)=O", "product": "CN(C)C(N)C(=O)[N]CS(C)(=O)=O + [H]", "bond_dissociation_enthalpy_kcal_per_mol": 111.1}
{"substituent": "dimethylamino", "molecule": "CN(C)CNC(=O)C(N)N(C)C", "product": "CN(C)C[N]C(=O)C(N)N(C)C + [H]", "bond_dissociation_enthalpy_kcal_per_mol": 111.8}
{"substituent": "bromo", "molecule": "CN(C)C(N)C(=O)NCBr", "product": "CN(C)C(N)C(=O)[N]CBr + [H]", "bond_dissociation_enthalpy_kcal_per_mol": 112.9}
{"substituent": "carboxy", "molecule": "CN(C)C(N)C(=O)NCC(=O)O", "product": "CN(C)C(N)C(=O)[N]CC(=O)O + [H]", "bond_dissociation_enthalpy_kcal_per_mol": 112.8}
{"substituent": "methoxycarbonyl", "molecule": "COC(=O)CNC(=O)C(N)N(C)C", "product": "COC(=O)C[N]C(=O)C(N)N(C)C + [H]", "bond_dissociation_enthalpy_kcal_per_mol": 113.0}
{"substituent": "ethyl", "molecule": "CCCNC(=O)C(N)N(C)C", "product": "CCC[N]C(=O)C(N)N(C)C + [H]", "bond_dissociation_enthalpy_kcal_per_mol": 111.1}
{"substituent": "phenyl", "molecule": "CN(C)C(N)C(=O)NCc1ccccc1", "product": "CN(C)C(N)C(=O)[N]Cc1ccccc1 + [H]", "bond_dissociation_enthalpy_kcal_per_mol": 110.4}
{"substituent": "cyano", "molecule": "CN(C)C(N)C(=O)NCC#N", "product": "CN(C)C(N)C(=O)[N]CC#N + [H]", "bond_dissociation_enthalpy_kcal_per_mol": 111.6}
{"substituent": "aminomethyl", "molecule": "CN(C)C(N)C(=O)NCCN", "product": "CN(C)C(N)C(=O)[N]CCN + [H]", "bond_dissociation_enthalpy_kcal_per_mol": 109.2}
{"substituent": "cyclopropyl", "molecule": "CN(C)C(N)C(=O)NCC1CC1", "product": "CN(C)C(N)C(=O)[N]CC1CC1 + [H]", "bond_dissociation_enthalpy_kcal_per_mol": 112.0}
{"substituent": "mercapto", "molecule": "CN(C)C(N)C(=O)NCS", "product": "CN(C)C(N)C(=O)[N]CS + [H]", "bond_dissociation_enthalpy_kcal_per_mol": 111.1}
{"substituent": "vinyl", "molecule": "C=CCNC(=O)C(N)N(C)C", "product": "C=CC[N]C(=O)C(N)N(C)C + [H]", "bond_dissociation_enthalpy_kcal_per_mol": 110.1}
{"substituent": "hydroxy", "molecule": "CN(C)C(N)C(=O)NCO", "product": "CN(C)C(N)C(=O)[N]CO + [H]", "bond_dissociation_enthalpy_kcal_per_mol": 111.3}
{"substituent": "acetamido", "molecule": "CC(=O)NCNC(=O)C(N)N(C)C", "product": "CC(=O)NC[N]C(=O)C(N)N(C)C + [H]", "bond_dissociation_enthalpy_kcal_per_mol": 112.9}

### Imine formation with methylamine with CN

{"substituent": "hydroxymethyl", "molecule": "O=C(CCO)CCO", "product": "CN=C(CCO)CCO + O", "reaction_enthalpy_kcal_per_mol": -0.3}
{"substituent": "isopropenyl", "molecule": "C=C(C)CC(=O)CCO", "product": "C=C(C)CC(CCO)=NC + O", "reaction_enthalpy_kcal_per_mol": -1.5}
{"substituent": "tert-butyl", "molecule": "CC(C)(C)CC(=O)CCO", "product": "CN=C(CCO)CC(C)(C)C + O", "reaction_enthalpy_kcal_per_mol": 3.9}
{"substituent": "ethynyl", "molecule": "C#CCC(=O)CCO", "product": "C#CCC(CCO)=NC + O", "reaction_enthalpy_kcal_per_mol": -1.2}
{"substituent": "carboxymethyl", "molecule": "O=C(O)CCC(=O)CCO", "product": "CN=C(CCO)CCC(=O)O + O", "reaction_enthalpy_kcal_per_mol": -2.0}
{"substituent": "allyl", "molecule": "C=CCCC(=O)CCO", "product": "C=CCCC(CCO)=NC + O", "reaction_enthalpy_kcal_per_mol": 0.1}
{"substituent": "difluoromethyl", "molecule": "O=C(CCO)CC(F)F", "product": "CN=C(CCO)CC(F)F + O", "reaction_enthalpy_kcal_per_mol": -0.1}
{"substituent": "amino", "molecule": "NCC(=O)CCO", "product": "CN=C(CN)CCO + O", "reaction_enthalpy_kcal_per_mol": 2.7}
{"substituent": "methyl", "molecule": "CCC(=O)CCO", "product": "CCC(CCO)=NC + O", "reaction_enthalpy_kcal_per_mol": 0.0}
{"substituent": "dimethylamino", "molecule": "CN(C)CC(=O)CCO", "product": "CN=C(CCO)CN(C)C + O", "reaction_enthalpy_kcal_per_mol": -2.0}
{"substituent": "chloro", "molecule": "O=C(CCl)CCO", "product": "CN=C(CCl)CCO + O", "reaction_enthalpy_kcal_per_mol": -1.8}
{"substituent": "4-methoxyphenyl", "molecule": "COc1ccc(CC(=O)CCO)cc1", "product": "CN=C(CCO)Cc1ccc(OC)cc1 + O", "reaction_enthalpy_kcal_per_mol": -0.7}
{"substituent": "oxiranyl", "molecule": "O=C(CCO)CC1CO1", "product": "CN=C(CCO)CC1CO1 + O", "reaction_enthalpy_kcal_per_mol": -0.7}
{"substituent": "methylsulfinyl", "molecule": "CS(=O)CC(=O)CCO", "product": "CN=C(CCO)CS(C)=O + O", "reaction_enthalpy_kcal_per_mol": 1.4}
{"substituent": "propargyl", "molecule": "C#CCCC(=O)CCO", "product": "C#CCCC(CCO)=NC + O", "reaction_enthalpy_kcal_per_mol": 0.4}
{"substituent": "acetamido", "molecule": "CC(=O)NCC(=O)CCO", "product": "CN=C(CCO)CNC(C)=O + O", "reaction_enthalpy_kcal_per_mol": 1.8}
{"substituent": "acetoxy", "molecule": "CC(=O)OCC(=O)CCO", "product": "CN=C(CCO)COC(C)=O + O", "reaction_enthalpy_kcal_per_mol": 1.5}
{"substituent": "4-(trifluoromethyl)phenyl", "molecule": "O=C(CCO)Cc1ccc(C(F)(F)F)cc1", "product": "CN=C(CCO)Cc1ccc(C(F)(F)F)cc1 + O", "reaction_enthalpy_kcal_per_mol": -1.1}
{"substituent": "4-cyanophenyl", "molecule": "N#Cc1ccc(CC(=O)CCO)cc1", "product": "CN=C(CCO)Cc1ccc(C#N)cc1 + O", "reaction_enthalpy_kcal_per_mol": -1.1}
{"substituent": "benzyl", "molecule": "O=C(CCO)CCc1ccccc1", "product": "CN=C(CCO)CCc1ccccc1 + O", "reaction_enthalpy_kcal_per_mol": 0.0}
{"substituent": "4-pyridyl", "molecule": "O=C(CCO)Cc1ccncc1", "product": "CN=C(CCO)Cc1ccncc1 + O", "reaction_enthalpy_kcal_per_mol": -1.2}
{"substituent": "methoxymethyl", "molecule": "COCCC(=O)CCO", "product": "CN=C(CCO)CCOC + O", "reaction_enthalpy_kcal_per_mol": -0.3}
{"substituent": "trimethylsilyl", "molecule": "C[Si](C)(C)CC(=O)CCO", "product": "CN=C(CCO)C[Si](C)(C)C + O", "reaction_enthalpy_kcal_per_mol": 0.1}
{"substituent": "phenoxy", "molecule": "O=C(CCO)COc1ccccc1", "product": "CN=C(CCO)COc1ccccc1 + O", "reaction_enthalpy_kcal_per_mol": -0.8}
{"substituent": "isopropyl", "molecule": "CC(C)CC(=O)CCO", "product": "CN=C(CCO)CC(C)C + O", "reaction_enthalpy_kcal_per_mol": -0.5}
{"substituent": "carbamoyl", "molecule": "NC(=O)CC(=O)CCO", "product": "CN=C(CCO)CC(N)=O + O", "reaction_enthalpy_kcal_per_mol": -1.0}
{"substituent": "hydroxy", "molecule": "O=C(CO)CCO", "product": "CN=C(CO)CCO + O", "reaction_enthalpy_kcal_per_mol": 1.0}
{"substituent": "cyanomethyl", "molecule": "N#CCCC(=O)CCO", "product": "CN=C(CCO)CCC#N + O", "reaction_enthalpy_kcal_per_mol": 0.1}
{"substituent": "mercapto", "molecule": "O=C(CS)CCO", "product": "CN=C(CS)CCO + O", "reaction_enthalpy_kcal_per_mol": -1.1}
{"substituent": "ethyl", "molecule": "CCCC(=O)CCO", "product": "CCCC(CCO)=NC + O", "reaction_enthalpy_kcal_per_mol": -0.4}
{"substituent": "nitro", "molecule": "O=C(CCO)C[N+](=O)[O-]", "product": "CN=C(CCO)C[N+](=O)[O-] + O", "reaction_enthalpy_kcal_per_mol": -1.2}
{"substituent": "bromo", "molecule": "O=C(CBr)CCO", "product": "CN=C(CBr)CCO + O", "reaction_enthalpy_kcal_per_mol": -2.5}
{"substituent": "2-thienyl", "molecule": "O=C(CCO)Cc1cccs1", "product": "CN=C(CCO)Cc1cccs1 + O", "reaction_enthalpy_kcal_per_mol": -1.4}
{"substituent": "methoxycarbonyl", "molecule": "COC(=O)CC(=O)CCO", "product": "CN=C(CCO)CC(=O)OC + O", "reaction_enthalpy_kcal_per_mol": -1.5}
{"substituent": "4-nitrophenyl", "molecule": "O=C(CCO)Cc1ccc([N+](=O)[O-])cc1", "product": "CN=C(CCO)Cc1ccc([N+](=O)[O-])cc1 + O", "reaction_enthalpy_kcal_per_mol": -1.2}
{"substituent": "2-hydroxyethyl", "molecule": "O=C(CCO)CCCO", "product": "CN=C(CCO)CCCO + O", "reaction_enthalpy_kcal_per_mol": 0.9}
{"substituent": "vinyl", "molecule": "C=CCC(=O)CCO", "product": "C=CCC(CCO)=NC + O", "reaction_enthalpy_kcal_per_mol": -1.6}
{"substituent": "fluoromethyl", "molecule": "O=C(CCO)CCF", "product": "CN=C(CCO)CCF + O", "reaction_enthalpy_kcal_per_mol": -0.5}
{"substituent": "phenyl", "molecule": "O=C(CCO)Cc1ccccc1", "product": "CN=C(CCO)Cc1ccccc1 + O", "reaction_enthalpy_kcal_per_mol": -0.8}
{"substituent": "fluoro", "molecule": "O=C(CF)CCO", "product": "CN=C(CF)CCO + O", "reaction_enthalpy_kcal_per_mol": -1.1}